Calculated conformers (isolated molecules, atoms numbered as in the SMILES, hydrogens last, from a machine-learned potential, ±0.4 kJ/mol)

C[C@@H](B(O)O)[Si](C)(C)[C@@H](CS)[C@H]1CCNCC[C@H]1C#N

conformer: shape, ΔE (kJ/mol)
1: C1-C2-B3-O4 -163°; C2-B3-O4-H25 -180°; C2-B3-O5-H26 -3°; C1-C2-Si6-C7 47°; C2-Si6-C9-C10 156°, 0.0
2: C1-C2-B3-O4 37°; C2-B3-O4-H25 -179°; C2-B3-O5-H26 8°; C1-C2-Si6-C7 -80°; C2-Si6-C9-C10 148°; hydrogen bond O5-H···N20 2.01 Å, 2.8
3: C1-C2-B3-O4 -160°; C2-B3-O4-H25 -180°; C2-B3-O5-H26 -3°; C1-C2-Si6-C7 -176°; C2-Si6-C9-C10 32°, 4.9
4: C1-C2-B3-O4 -165°; C2-B3-O4-H25 -179°; C2-B3-O5-H26 177°; C1-C2-Si6-C7 38°; C2-Si6-C9-C10 -154°, 16.5
5: C1-C2-B3-O4 30°; C2-B3-O4-H25 179°; C2-B3-O5-H26 -178°; C1-C2-Si6-C7 -137°; C2-Si6-C9-C10 -41°, 22.2

CC#C[C@@H](Cc1ccccc1)c1ccccc1

1: C3-C4-C5-C6 -176°; C4-C5-C6-C7 82°; C3-C4-C12-C13 142°, 0.0
2: C3-C4-C5-C6 -174°; C4-C5-C6-C7 -94°; C3-C4-C12-C13 142°, 0.0
3: C3-C4-C5-C6 66°; C4-C5-C6-C7 -90°; C3-C4-C12-C13 154°, 0.5
4: C3-C4-C5-C6 65°; C4-C5-C6-C7 89°; C3-C4-C12-C13 155°, 0.5
5: C3-C4-C5-C6 -62°; C4-C5-C6-C7 -84°; C3-C4-C12-C13 142°, 3.0

CS(=O)(=O)CC(=O)/C=C/c1ccc(Cl)cc1

1: C1-S2-C5-C6 60°; S2-C5-C6-O7 -89°; C5-C6-C8-C9 -12°; C8-C9-C10-C11 165°, 0.0
2: C1-S2-C5-C6 64°; S2-C5-C6-O7 -87°; C5-C6-C8-C9 -10°; C8-C9-C10-C11 -4°, 0.1
3: C1-S2-C5-C6 -62°; S2-C5-C6-O7 99°; C5-C6-C8-C9 -172°; C8-C9-C10-C11 10°, 0.6

CSCSCCCO

1: C1-S2-C3-S4 66°; S2-C3-S4-C5 69°; C3-S4-C5-C6 -132°; S4-C5-C6-C7 67°; C5-C6-C7-O8 60°, 0.0
2: C1-S2-C3-S4 64°; S2-C3-S4-C5 62°; C3-S4-C5-C6 73°; S4-C5-C6-C7 65°; C5-C6-C7-O8 62°, 6.6
3: C1-S2-C3-S4 -64°; S2-C3-S4-C5 -62°; C3-S4-C5-C6 -73°; S4-C5-C6-C7 -66°; C5-C6-C7-O8 -179°, 10.5
4: C1-S2-C3-S4 -64°; S2-C3-S4-C5 -61°; C3-S4-C5-C6 -72°; S4-C5-C6-C7 -179°; C5-C6-C7-O8 180°, 11.3
5: C1-S2-C3-S4 -64°; S2-C3-S4-C5 -61°; C3-S4-C5-C6 -67°; S4-C5-C6-C7 -63°; C5-C6-C7-O8 180°, 11.4